# Electron affinities of radicals (calculated, gas phase, 298.15 K, ±0.5 kcal/mol)

{"radical": "CC(C)C1CCC([O])C(Br)C1", "anion": "CC(C)C1CCC([O-])C(Br)C1", "electron_affinity_kcal_per_mol": 59.2}